A distorted molecule, calculated positions (Å) and forces (kcal/mol/Å, ±0.2). Atoms in the order of the SMILES, hydrogens last

C=C(C)C(COC)(OC)OC

Energy above the relaxed shape: 222.3 kcal/mol

Positions:
C1 -1.874 0.476 1.525
C2 -0.598 0.059 1.468
C3 0.662 0.098 2.488
C4 -0.287 -0.484 -0.052
C5 0.077 0.769 -0.899
O6 1.076 1.415 -0.497
C7 1.434 2.532 -1.358
O8 0.790 -1.280 0.070
C9 1.435 -1.762 -1.298
O10 -1.192 -0.870 -0.704
C11 -1.738 -2.118 -0.145
H12 -2.013 1.109 2.521
H13 -2.649 0.793 0.900
H14 1.141 0.752 1.848
H15 0.710 -0.764 2.476
H16 0.065 0.783 3.307
H17 -0.923 1.481 -0.952
H18 0.127 0.557 -2.060
H19 0.612 3.402 -1.226
H20 2.539 3.001 -0.796
H21 1.603 2.538 -2.355
H22 1.888 -0.903 -1.604
H23 2.114 -2.576 -0.725
H24 0.666 -2.113 -1.820
H25 -1.086 -2.802 -0.251
H26 -2.267 -1.601 0.846
H27 -2.776 -2.362 -0.734

Forces:
C1 44.6 70.6 130.0
C2 -15.4 -15.9 -73.1
C3 -194.2 372.7 -0.1
C4 207.2 181.2 136.6
C5 -161.1 -7.1 -95.0
O6 147.0 99.0 7.7
C7 22.6 95.1 166.3
O8 61.4 -58.5 -23.5
C9 41.3 -34.2 185.6
O10 -251.6 -160.1 -142.5
C11 -228.3 169.1 12.5
H12 -3.8 -34.3 -35.3
H13 -14.4 -15.1 -40.6
H14 58.7 17.6 -14.2
H15 63.8 -340.3 30.6
H16 51.4 -53.6 -26.0
H17 38.9 -33.7 11.6
H18 2.1 -13.2 41.8
H19 37.6 -43.8 0.2
H20 -79.5 -31.4 -41.4
H21 10.3 -39.8 -74.0
H22 36.9 40.5 -32.2
H23 -29.5 42.6 -54.1
H24 -61.5 -37.1 -59.5
H25 101.7 -116.6 8.2
H26 48.1 -64.3 -38.7
H27 65.6 10.7 19.1

Bond to hydrogen, length, relaxed length, force on H away from its neighbour:
C1–H12 1.188 1.081 -47.4
C1–H13 1.045 1.082 30.4
C3–H14 1.033 1.089 47.2
C3–H15 0.863 1.089 342.9
C3–H16 1.223 1.089 -72.5
C5–H17 1.229 1.094 -51.7
C5–H18 1.181 1.096 -38.6
C7–H19 1.204 1.095 -57.3
C7–H20 1.325 1.084 -94.9
C7–H21 1.011 1.095 74.4
C9–H22 1.018 1.090 60.3
C9–H23 1.205 1.085 -71.1
C9–H24 0.994 1.091 92.0
C11–H25 0.951 1.089 152.7
C11–H26 1.237 1.090 -78.5
C11–H27 1.218 1.085 -67.3